## Isomers, calculated (gas phase, 298.15 K)

### C9H9N9S (±0.3 kcal/mol)

isomer: enthalpy above the lowest of these (kcal/mol)
- C(=N/[C@@H](Cc1nnc[nH]1)c1nnsn1)/c1ncc[nH]1: 2.3
- C(=N\[C@@H](Cc1nnc[nH]1)c1nnsn1)/c1ncc[nH]1: 0.0

### C13H24O4 (±0.7 kcal/mol)

- CCO[C@@H]1CC[C@@H](C[C@H](O)C(=O)OC)C[C@H]1C: 0.1
- C[C@@H](CO)CCOC(=O)[C@H](O)CC1CCCC1: 0.0